Isomers (computed, gas phase, 298.15 K, from a machine-learned potential, ±0.2 kcal/mol):

**C8H12O3**

isomer,relative enthalpy (kcal/mol)
COC(=O)/C=C(/C)CC(C)=O,0.0
COC(=O)/C=C(\C)CC(C)=O,2.3

**C11H22FN3**

isomer,relative enthalpy (kcal/mol)
F[C@H]1CCCCN[C@@H]1NC[C@H]1CCCN1,0.0
F[C@H]1CCCCN[C@H]1NC[C@H]1CCCN1,1.5
F[C@H]1CCCCN[C@@H]1NC[C@@H]1CCCN1,0.3
F[C@H]1CCCCN[C@H]1NC[C@@H]1CCCN1,2.1